# Geometry (computed, gas phase, Å, at the energy minimum)

22
C6H12N2O2
H 0.25 -4.00 -0.10
H 1.42 2.65 0.16
H 0.41 2.34 -1.26
N -0.20 -0.16 -0.28
H 1.67 0.27 0.59
H 0.23 2.66 2.33
C -0.38 -1.48 -0.46
C -1.31 0.69 0.12
H -1.06 1.69 2.58
O -1.45 -2.05 -0.39
C 0.65 2.00 -0.26
H -1.97 0.89 -0.72
H -0.03 -3.68 -1.82
C 0.64 -3.50 -0.98
N -0.24 1.82 2.00
C 1.08 0.53 -0.29
H -1.89 0.22 0.91
O 0.78 -2.10 -0.74
C -0.62 1.97 0.59
H 1.65 0.28 -1.18
H -1.25 2.84 0.40
H 1.64 -3.86 -1.21
SMILES: COC(=O)N1CC[C@H](N)C1

21
C7H5N7O2
C -1.53 -1.13 1.12
C 0.43 1.30 -1.00
C 2.37 -0.90 -0.29
H -0.06 4.20 -1.24
C 0.92 -0.89 0.14
N -0.62 -2.10 1.40
H -2.34 1.65 -0.57
N -0.10 2.42 -0.72
N -3.72 -0.52 1.47
H 4.01 -2.07 -0.17
C -1.26 -0.02 0.33
C 0.05 0.14 -0.18
N 3.04 -2.01 0.07
N -2.76 -1.34 1.69
O 0.36 3.41 -1.58
C -2.40 0.80 0.08
N 0.57 -1.97 0.90
N -3.57 0.55 0.62
H 2.58 -2.72 0.61
O 2.86 0.02 -0.91
H 1.17 1.19 -1.78
SMILES: NC(=O)c1nnc2nnncc2c1/C=N/O

21
C7H5N7O2
H 3.17 0.11 -2.00
N 1.24 -0.84 -1.51
C 1.17 0.04 -0.48
O 2.43 1.75 0.59
C -0.93 -0.82 0.14
H -2.45 2.61 0.85
C 2.36 0.96 -0.33
H -2.32 -0.41 1.77
N -1.74 -2.62 -1.25
N 0.30 -1.69 -1.76
N -0.94 1.92 1.69
N -3.00 -1.92 0.58
N -2.79 -2.71 -0.53
H 0.76 1.06 2.29
C -0.00 1.06 1.52
H 4.12 1.38 -1.24
C -0.78 -1.69 -0.94
C -2.12 -1.01 0.89
N 3.29 0.81 -1.29
C 0.09 0.11 0.39
O -1.84 1.90 0.62
SMILES: NC(=O)c1nnc2nnncc2c1/C=N\O

20
C6H8N2O4
C 2.43 -2.01 0.55
N 0.91 -0.52 1.34
O 1.16 -1.87 0.80
H -2.38 1.20 1.74
H -1.46 -0.93 0.01
H 0.14 -0.70 1.98
O -0.58 1.13 -2.40
N -1.39 1.00 1.81
H -0.63 2.36 -0.94
H 4.62 -2.36 0.07
C -0.95 -0.07 -0.38
C 3.59 -2.19 0.29
H -1.68 -0.57 -3.41
H 1.15 0.68 -0.40
H -0.99 1.69 2.43
C 0.40 0.28 0.28
C -0.79 1.14 0.53
C -1.04 0.16 -1.83
O -1.68 -0.82 -2.48
O -0.85 2.41 0.00
SMILES: C#CON[C@H]1[C@H](C(=O)O)[C@]1(N)O

20
C6H8N2O4
H -0.29 -0.02 2.33
H -1.66 -0.07 0.31
H -1.09 2.77 0.26
N -0.66 2.25 1.02
C -1.60 -0.98 -2.73
H 1.90 0.92 -0.22
H 2.59 -1.85 2.48
H -3.20 -2.18 -3.78
H -0.08 2.89 1.55
C 1.53 -0.76 1.41
C -0.60 -0.04 0.13
C -2.46 -1.61 -3.29
O 1.23 1.61 -0.24
H 0.81 -0.82 -1.08
C 0.26 -0.03 1.40
N -0.19 -0.89 -0.95
O 1.73 -1.42 2.56
C 0.13 1.20 0.50
O 2.35 -0.77 0.51
O -0.69 -0.23 -2.17
SMILES: C#CON[C@H]1[C@@H](C(=O)O)[C@@]1(N)O